**Conformers of COC(=O)CC(C)(C)Cc1ccccc1, computed (isolated molecules, atoms numbered as in the SMILES, hydrogens last, ±0.4 kJ/mol)**

conformer	shape	energy above the lowest (kJ/mol)
1	C1-O2-C3-O4 1°; O2-C3-C5-C6 104°; C3-C5-C6-C7 -52°; C5-C6-C9-C10 63°; C6-C9-C10-C11 -90°	0.0
2	C1-O2-C3-O4 2°; O2-C3-C5-C6 -145°; C3-C5-C6-C7 173°; C5-C6-C9-C10 -55°; C6-C9-C10-C11 92°	1.7
3	C1-O2-C3-O4 -1°; O2-C3-C5-C6 167°; C3-C5-C6-C7 -59°; C5-C6-C9-C10 52°; C6-C9-C10-C11 -93°	1.9
4	C1-O2-C3-O4 -1°; O2-C3-C5-C6 175°; C3-C5-C6-C7 -61°; C5-C6-C9-C10 51°; C6-C9-C10-C11 85°	2.0
5	C1-O2-C3-O4 -1°; O2-C3-C5-C6 -106°; C3-C5-C6-C7 -68°; C5-C6-C9-C10 175°; C6-C9-C10-C11 90°	5.8